**Heats of reaction, computed (isolated molecules, 298.15 K, ±3 kJ/mol)**

reaction	heat of reaction (kJ/mol)	Gibbs energy of reaction (kJ/mol)	log10 K
CCCC(=O)CCC + hydroxylamine, NO -> CCCC(CCC)=NO + water, O	-41.6	-35.8	6.3
CCCC(=O)CCC + methylamine, CN -> CCCC(CCC)=NC + water, O	7.0	8.0	-1.4
CCCC(=O)CCC + chlorine, ClCl -> CCCC(=O)CCCCl + hydrogen chloride, Cl	-124.8	-123.2	21.6
CCCC(=O)CCC + water, O -> CCCC(O)(O)CCC	-19.0	29.3	-5.1
CC(=O)OCC(=O)C=CCS + chlorine, ClCl -> O=C(C=CCS)COC(=O)CCl + hydrogen chloride, Cl	-94.2	-89.9	15.8
CC(=O)OCC(=O)C=CCS + hydrogen bromide, Br -> CC(=O)OCC(=O)C(Br)CCS	-62.5	-15.0	2.6
CC(=O)OCC(=O)C=CCS + water, O -> acetic acid, CC(=O)O + O=C(C=CCS)CO	1.9	-5.6	1.0
CC(=O)OCC(=O)C=CCS + chlorine, ClCl -> CC(=O)OCC(=O)C=CC(S)Cl + hydrogen chloride, Cl	-109.7	-106.5	18.7
Cc1ccc(P(=O)(O)O)cc1 + chlorine, ClCl -> O=P(O)(O)c1ccc(CCl)cc1 + hydrogen chloride, Cl	-110.4	-105.9	18.5
Cc1ccc(P(=O)(O)O)cc1 + nitric acid, O[N+](=O)[O-] -> Cc1ccc(P(=O)(O)O)cc1[N+](=O)[O-] + water, O	-114.5	-104.5	18.3
Cc1ccc(P(=O)(O)O)cc1 + chlorine, ClCl -> Cc1ccc(P(=O)(O)O)cc1Cl + hydrogen chloride, Cl	-124.2	-118.8	20.8
Cc1ccc(P(=O)(O)O)cc1 + nitric acid, O[N+](=O)[O-] -> Cc1ccc(P(=O)(O)O)c([N+](=O)[O-])c1 + water, O	-118.8	-109.3	19.1
Cc1ccc(C=CN(C)CC2CC2)cc1 + bromine, BrBr -> Cc1ccc(C(Br)C(Br)N(C)CC2CC2)cc1	-103.0	-54.5	9.6
Cc1ccc(C=CN(C)CC2CC2)cc1 + methane, C -> methylcyclopropane, CC1CC1 + Cc1ccc(C=CN(C)C)cc1	20.2	9.3	-1.6
Cc1ccc(C=CN(C)CC2CC2)cc1 + water, O -> Cc1ccc(CC(O)N(C)CC2CC2)cc1	-23.9	24.9	-4.4
Cc1ccc(C=CN(C)CC2CC2)cc1 + hydrogen chloride, Cl -> Cc1ccc(CC(Cl)N(C)CC2CC2)cc1	-53.0	-6.4	1.1
CC(C)c1cccc(C(=O)CCO)c1 + hydrogen cyanide, C#N -> CC(C)c1cccc(C(O)(C#N)CCO)c1	-30.9	17.6	-3.1
CC(C)c1cccc(C(=O)CCO)c1 + hydroxylamine, NO -> CC(C)c1cccc(C(CCO)=NO)c1 + water, O	-31.4	-24.5	4.3
CC(C)c1cccc(C(=O)CCO)c1 + nitric acid, O[N+](=O)[O-] -> CC(C)c1cc(C(=O)CCO)ccc1[N+](=O)[O-] + water, O	-110.2	-103.2	18.1
CC(C)c1cccc(C(=O)CCO)c1 -> CC(C)c1cccc(C(=O)CC=O)c1 + hydrogen, [H][H]	85.9	47.6	-8.3
FC(F)c1cccnn1 + nitric acid, O[N+](=O)[O-] -> O=[N+]([O-])c1ccnnc1C(F)F + water, O	-78.7	-72.0	12.6
FC(F)c1cccnn1 + nitric acid, O[N+](=O)[O-] -> O=[N+]([O-])c1cnnc(C(F)F)c1 + water, O	-101.4	-95.9	16.8
FC(F)c1cccnn1 + methane, C -> Cc1cccnn1 + FCF	16.6	7.3	-1.3
FC(F)c1cccnn1 + chlorine, ClCl -> FC(F)(Cl)c1cccnn1 + hydrogen chloride, Cl	-111.2	-107.0	18.8
C=CC1CN(OC)CCO1 + hydrogen bromide, Br -> CON1CCOC(C(C)Br)C1	-80.9	-35.2	6.2
C=CC1CN(OC)CCO1 + water, O -> CON1CCOC(CCO)C1	-48.1	0.2	-0.0
C=CC1CN(OC)CCO1 + 1,3-butadiene, C=CC=C -> CON1CCOC(C2CC=CCC2)C1	-160.5	-97.8	17.1
C=CC1CN(OC)CCO1 + chlorine, ClCl -> C=CC1OCCN(OC)C1Cl + hydrogen chloride, Cl	-128.3	-125.8	22.0
CC(C)COC(=O)NCC(N)=O + water, O -> CC(C)COC(=O)NCC(=O)O + ammonia, N	10.8	10.5	-1.8
CC(C)COC(=O)NCC(N)=O + water, O -> CC(C)COC(=O)O + NCC(N)=O	32.9	24.6	-4.3
CC(C)COC(=O)NCC(N)=O + water, O -> CC(C)CO + NC(=O)CNC(=O)O	19.3	11.4	-2.0
CC(C)COC(=O)NCC(N)=O + chlorine, ClCl -> CC(C)COC(=O)NC(Cl)C(N)=O + hydrogen chloride, Cl	-115.7	-113.9	20.0